Calculated conformers (isolated molecules, atoms numbered as in the SMILES, hydrogens last, ±0.1 kcal/mol)

**ON[C@H]1C[C@H](C(F)(F)F)CCO1**

| conformer | shape | energy above the lowest (kcal/mol) |
| --- | --- | --- |
| 1 | H13-O1-N2-C3 110°; O1-N2-C3-C4 162°; C4-C5-C6-F7 179°; N2 on C3 axial; C6 on C5 equatorial | 0.00 |
| 2 | H13-O1-N2-C3 130°; O1-N2-C3-C4 -59°; C4-C5-C6-F7 -62°; N2 on C3 axial; C6 on C5 equatorial | 0.78 |
| 3 | H13-O1-N2-C3 48°; O1-N2-C3-C4 -179°; C4-C5-C6-F7 58°; N2 on C3 equatorial; C6 on C5 axial; hydrogen bond O1-H···O12 2.19 Å | 1.24 |
| 4 | H13-O1-N2-C3 -124°; O1-N2-C3-C4 174°; C4-C5-C6-F7 -63°; N2 on C3 equatorial; C6 on C5 axial | 1.60 |
| 5 | H13-O1-N2-C3 123°; O1-N2-C3-C4 60°; C4-C5-C6-F7 179°; N2 on C3 axial; C6 on C5 equatorial | 3.86 |

**ON[C@H]1C[C@@H](C(F)(F)F)CCO1**

| conformer | shape | energy above the lowest (kcal/mol) |
| --- | --- | --- |
| 1 | H13-O1-N2-C3 -126°; O1-N2-C3-C4 174°; C4-C5-C6-F7 -59°; N2 on C3 equatorial; C6 on C5 equatorial | 0.00 |
| 2 | H13-O1-N2-C3 126°; O1-N2-C3-C4 -61°; C4-C5-C6-F7 62°; N2 on C3 equatorial; C6 on C5 equatorial | 0.32 |
| 3 | H13-O1-N2-C3 107°; O1-N2-C3-C4 162°; C4-C5-C6-F7 -178°; N2 on C3 equatorial; C6 on C5 equatorial | 0.84 |
| 4 | H13-O1-N2-C3 -126°; O1-N2-C3-C4 79°; C4-C5-C6-F7 -59°; N2 on C3 equatorial; C6 on C5 equatorial | 1.45 |
| 5 | H13-O1-N2-C3 125°; O1-N2-C3-C4 54°; C4-C5-C6-F7 -59°; N2 on C3 equatorial; C6 on C5 equatorial | 2.44 |

**ON[C@H]1C[C@@H](C(F)F)Cc2[nH]cnc21**

| conformer | shape | energy above the lowest (kcal/mol) |
| --- | --- | --- |
| 1 | H15-O1-N2-C3 -128°; O1-N2-C3-C4 79°; C4-C5-C6-F7 -179° | 0.00 |
| 2 | H15-O1-N2-C3 52°; O1-N2-C3-C4 173°; C4-C5-C6-F7 -64°; hydrogen bond O1-H···N13 2.02 Å | 0.87 |
| 3 | H15-O1-N2-C3 128°; O1-N2-C3-C4 -67°; C4-C5-C6-F7 179° | 1.09 |
| 4 | H15-O1-N2-C3 121°; O1-N2-C3-C4 -70°; C4-C5-C6-F7 -170° | 1.85 |
| 5 | H15-O1-N2-C3 -106°; O1-N2-C3-C4 -60°; C4-C5-C6-F7 179° | 2.41 |

**ON[C@H]1C[C@H]([C@H](F)c2noc3c2SCCCNC3)N[C@@H]2C[C@@]2(F)C1**

| conformer | shape | energy above the lowest (kcal/mol) |
| --- | --- | --- |
| 1 | H25-O1-N2-C3 111°; O1-N2-C3-C4 57°; C4-C5-C6-F7 164°; C5-C6-C8-N9 -117° | 0.00 |
| 2 | H25-O1-N2-C3 126°; O1-N2-C3-C4 166°; C4-C5-C6-F7 169°; C5-C6-C8-N9 53° | 1.27 |
| 3 | H25-O1-N2-C3 127°; O1-N2-C3-C4 170°; C4-C5-C6-F7 179°; C5-C6-C8-N9 -112° | 1.48 |
| 4 | H25-O1-N2-C3 -128°; O1-N2-C3-C4 -55°; C4-C5-C6-F7 173°; C5-C6-C8-N9 29° | 1.58 |
| 5 | H25-O1-N2-C3 -123°; O1-N2-C3-C4 -177°; C4-C5-C6-F7 171°; C5-C6-C8-N9 46° | 2.26 |